(KCl)10 clusters by shape (from a machine-learned potential, ±0.017 eV), computed

| shape | neighbours per atom | length × width × height (Å) | energy above the lowest of the shapes tried (eV) |
| --- | --- | --- | --- |
| block of 2 × 2 × 5 atoms | 3.6 | 12.0 × 3.2 × 3.1 | 0.00 |
| hollow cage | 3.0 | 9.0 × 8.1 × 6.4 | 1.06 |
| stack of 2 rings of 10 atoms | 3.0 | 9.6 × 9.1 × 3.1 | 1.32 |

Lowest (Å):
20
K10Cl10
Cl      1.490      1.536      6.013
K      -1.452      1.449      5.966
K       1.443     -1.407      5.981
Cl     -1.498     -1.493      6.017
K       1.513      1.516      3.019
Cl     -1.553      1.556      3.002
Cl      1.559     -1.552      3.016
Cl      1.566      1.549      0.006
K       1.514     -1.493      0.009
K      -1.508     -1.512      3.021
K      -1.478      1.511      0.001
Cl     -1.529     -1.530      0.007
K       1.532      1.527     -3.011
Cl     -1.535      1.583     -3.003
Cl      1.562     -1.540     -2.996
Cl      1.523      1.499     -6.007
K       1.442     -1.442     -5.961
K      -1.505     -1.486     -3.003
K      -1.418      1.439     -5.968
Cl     -1.501     -1.502     -5.996

* * *

(LiI)14 clusters by shape (±1.7 kJ/mol)

| shape | neighbours per atom | length × width × height (Å) | energy above the lowest of the shapes tried (kJ/mol) |
| --- | --- | --- | --- |
| hollow cage | 3.0 | 11.0 × 8.2 × 5.9 | 31 |
| irregular | 3.2 | 9.4 × 8.7 × 6.1 | 0 |

Lowest (Å):
I -1.607 0.012 5.938
Li 1.077 0.005 5.426
Li -1.027 -2.076 4.400
I 1.621 -2.388 4.410
Li -1.015 2.099 4.399
I 1.634 2.390 4.404
I -1.964 -2.386 1.893
I -1.950 2.409 1.888
Li -1.678 0.008 0.535
Li 1.005 -2.319 1.795
Li -1.080 -4.160 0.039
I 1.539 -4.533 0.381
Li 1.008 2.315 1.791
I 1.166 -0.005 0.270
Li -1.050 4.178 0.033
I 1.571 4.522 0.377
I -3.332 0.012 -1.562
I -1.417 4.103 -2.608
Li -2.059 1.621 -3.261
I -1.450 -4.095 -2.602
Li -2.068 -1.607 -3.255
Li 1.175 -3.735 -2.140
Li 2.872 -0.013 -1.825
I 2.770 -2.103 -3.482
Li 1.205 3.717 -2.141
I 2.788 2.076 -3.484
I -1.085 0.000 -5.173
Li 1.498 -0.009 -4.610